**Conformers, computed (isolated molecules, atoms numbered as in the SMILES, hydrogens last, machine-learned potential, ±0.1 kcal/mol)**

**CC(=O)N(C)c1cnc(N[C@@H](N(C)C)[C@@]2(O)CCSO2)c(O)c1**

{"conformer": "1", "shape": "C1-C2-N4-C5 176°; C2-N4-C6-C7 110°; N8-C9-N10-C11 29°; C9-N10-C11-N12 142°; N10-C11-N12-C13 54°; hydrogen bond O16-H···N8 1.85 Å", "energy_above_the_lowest_kcal_per_mol": 0.00}
{"conformer": "2", "shape": "C1-C2-N4-C5 175°; C2-N4-C6-C7 -72°; N8-C9-N10-C11 -112°; C9-N10-C11-N12 -82°; N10-C11-N12-C13 -71°; hydrogen bond O16-H···N8 2.04 Å; hydrogen bond O22-H···N12 1.69 Å", "energy_above_the_lowest_kcal_per_mol": 0.56}
{"conformer": "3", "shape": "C1-C2-N4-C5 -6°; C2-N4-C6-C7 138°; N8-C9-N10-C11 19°; C9-N10-C11-N12 88°; N10-C11-N12-C13 -74°", "energy_above_the_lowest_kcal_per_mol": 0.86}
{"conformer": "4", "shape": "C1-C2-N4-C5 7°; C2-N4-C6-C7 45°; N8-C9-N10-C11 50°; C9-N10-C11-N12 137°; N10-C11-N12-C13 46°; hydrogen bond N10-H···O20 2.17 Å; hydrogen bond O16-H···N8 1.84 Å", "energy_above_the_lowest_kcal_per_mol": 2.29}
{"conformer": "5", "shape": "C1-C2-N4-C5 -179°; C2-N4-C6-C7 -75°; N8-C9-N10-C11 10°; C9-N10-C11-N12 90°; N10-C11-N12-C13 -148°; hydrogen bond O16-H···N12 2.05 Å", "energy_above_the_lowest_kcal_per_mol": 2.31}

**CC(=O)N(C)c1cnc(N[C@@H](N(C)C)[C@]2(O)CCSO2)c(O)c1**

{"conformer": "1", "shape": "C1-C2-N4-C5 180°; C2-N4-C6-C7 83°; N8-C9-N10-C11 -11°; C9-N10-C11-N12 108°; N10-C11-N12-C13 46°; hydrogen bond O16-H···N12 2.00 Å", "energy_above_the_lowest_kcal_per_mol": 0.00}
{"conformer": "2", "shape": "C1-C2-N4-C5 -179°; C2-N4-C6-C7 85°; N8-C9-N10-C11 -12°; C9-N10-C11-N12 112°; N10-C11-N12-C13 -78°; hydrogen bond O16-H···N12 2.00 Å", "energy_above_the_lowest_kcal_per_mol": 0.04}
{"conformer": "3", "shape": "C1-C2-N4-C5 6°; C2-N4-C6-C7 -139°; N8-C9-N10-C11 -13°; C9-N10-C11-N12 115°; N10-C11-N12-C13 -78°; hydrogen bond O16-H···N12 2.04 Å", "energy_above_the_lowest_kcal_per_mol": 1.86}
{"conformer": "4", "shape": "C1-C2-N4-C5 -7°; C2-N4-C6-C7 -52°; N8-C9-N10-C11 126°; C9-N10-C11-N12 99°; N10-C11-N12-C13 69°; hydrogen bond O22-H···N12 1.76 Å", "energy_above_the_lowest_kcal_per_mol": 4.57}
{"conformer": "5", "shape": "C1-C2-N4-C5 7°; C2-N4-C6-C7 50°; N8-C9-N10-C11 -118°; C9-N10-C11-N12 96°; N10-C11-N12-C13 56°; hydrogen bond O22-H···O20 1.87 Å", "energy_above_the_lowest_kcal_per_mol": 4.99}

**FC(F)(F)[C@@H]1CCOC1**

{"conformer": "1", "shape": "F1-C2-C5-C6 173°", "energy_above_the_lowest_kcal_per_mol": 0.00}
{"conformer": "2", "shape": "F1-C2-C5-C6 -63°", "energy_above_the_lowest_kcal_per_mol": 1.18}